# Computed deprotonation enthalpies of C=CCSCNC(C)=O (gas phase, 298.15 K, from a machine-learned potential, ±0.02 eV)

ion formed: atom, deprotonation enthalpy (eV)
C=CCSC[N-]C(C)=O: N, 15.287
C=CCSCNC([CH2-])=O: C, 15.955